**Enthalpies of isomers (computed, gas phase, 298.15 K)**

**C9H18N2O2 (±1 kJ/mol)**

isomer: enthalpy above the lowest of these (kJ/mol)
C[C@H]1C[C@H]([N+](=O)[O-])CC[C@H]1N(C)C: 7
C[C@H]1C[C@@H]([N+](=O)[O-])CC[C@@H]1N(C)C: 0
C[C@H]1C[C@@H]([N+](=O)[O-])CC[C@H]1N(C)C: 21
C[C@H]1C[C@H]([N+](=O)[O-])CC[C@@H]1N(C)C: 2

**C18H29NO2 (±1.3 kJ/mol)**

C=C[C@]12C[C@H](C(=O)O)C[C@]1(C(C)(C)C)N(C)CC[C@H]1C[C@@H]12: 53
C=C[C@]12C[C@H](C(=O)O)C[C@]1(C(C)(C)C)N(C)CC[C@H]1C[C@H]12: 0
C=C[C@]12C[C@@H](C(=O)O)C[C@]1(C(C)(C)C)N(C)CC[C@H]1C[C@H]12: 4

**C14H16O2 (±1.1 kJ/mol)**

O=C(/C=C\C1CCC1)OCc1ccccc1: 8
O=C(/C=C/C1CCC1)OCc1ccccc1: 0

**C13H20N4OS (±1.2 kJ/mol)**

O=C(N[C@H]1CCCNC1)N[C@@H]1CCCc2scnc21: 1
O=C(N[C@H]1CCCNC1)N[C@H]1CCCc2scnc21: 0

**C11H12BrN5O2 (±1.2 kJ/mol)**

CCO/C(=N/c1ccnc(OC)n1)n1nccc1Br: 0
CCO/C(=N\c1ccnc(OC)n1)n1nccc1Br: 16

**C9H10O2S (±0.9 kJ/mol)**

C=C(CO/C=C/O)c1cccs1: 19
C=C(CO/C=C\O)c1cccs1: 0

**C5H8ClNO2 (±1.7 kJ/mol)**

NCC(=O)C(=O)CCCl: 24
N#C[C@H](O)[C@@H](O)CCCl: 25
COC(=O)C(=N)CCCl: 0

**C8H10O (±0.8 kJ/mol)**

C=C/C=C/C(=C)C(C)=O: 0
C=C/C=C\C(=C)C(C)=O: 8